Geometry and vibrations (computed, isolated molecules, Å, at the energy minimum)

CS(=O)(=O)c1c(NN)cnnc1OC(F)(F)F, C6H7F3N4O3S:

24
CS(=O)(=O)c1c(NN)cnnc1OC(F)(F)F
C 2.424 -1.201 0.209
S 1.727 0.408 0.386
O 1.856 0.764 1.778
O 2.287 1.267 -0.605
C -0.002 0.199 0.076
C -1.000 0.516 1.007
N -0.761 0.952 2.257
N -1.830 1.276 3.101
C -2.339 0.358 0.539
N -2.662 -0.047 -0.662
N -1.704 -0.362 -1.554
C -0.461 -0.231 -1.182
O 0.525 -0.569 -2.072
C 0.222 -0.813 -3.384
F 1.386 -1.001 -3.986
F -0.505 -1.905 -3.543
F -0.391 0.204 -3.957
H 2.313 -1.530 -0.818
H 3.474 -1.081 0.467
H 1.935 -1.874 0.908
H 0.198 1.087 2.543
H -1.780 2.258 3.339
H -1.755 0.735 3.951
H -3.156 0.589 1.203

Vibrational wavenumbers, cm⁻¹: 20, 48, 53, 70, 95, 106, 171, 183, 202, 222, 228, 262, 277, 304, 327, 341, 374, 387, 443, 478, 534, 537, 553, 560, 613, 626, 645, 664, 702, 750, 775, 790, 815, 897, 930, 947, 981, 983, 1049, 1059, 1151, 1175, 1190, 1231, 1268, 1277, 1291, 1334, 1349, 1364, 1370, 1430, 1454, 1468, 1470, 1506, 1605, 1632, 1710, 3065, 3166, 3198, 3239, 3496, 3541, 3584
Zero-point energy: 99.4 kcal/mol
Entropy at 298.15 K (vibrations below 60 cm^-1 counted as 60): 534.3 J/(mol K)
Rotational constants (GHz): 0.666, 0.337, 0.246

CC(C)(C)c1cccc(OCN)c1, C11H17NO:

30
CC(C)(C)c1cccc(OCN)c1
C -2.835 -0.649 -1.285
C -2.158 0.233 -0.230
C -2.689 1.666 -0.351
C -2.531 -0.299 1.151
C -0.651 0.231 -0.462
C -0.134 0.713 -1.675
C 1.229 0.724 -1.904
C 2.128 0.258 -0.942
C 1.623 -0.223 0.259
O 2.388 -0.709 1.277
C 3.808 -0.693 1.092
N 4.468 -1.216 2.236
C 0.244 -0.233 0.491
H -2.628 -0.297 -2.294
H -2.486 -1.679 -1.207
H -3.917 -0.641 -1.139
H -2.502 2.080 -1.341
H -2.212 2.316 0.382
H -3.766 1.680 -0.177
H -2.097 0.310 1.945
H -2.203 -1.329 1.287
H -3.615 -0.276 1.266
H -0.801 1.082 -2.441
H 1.613 1.099 -2.842
H 3.187 0.277 -1.147
H 4.059 -1.298 0.220
H 4.131 0.335 0.923
H 4.192 -2.172 2.405
H 4.244 -0.676 3.059
H -0.091 -0.615 1.443

Vibrational wavenumbers, cm⁻¹: 36, 60, 108, 124, 142, 230, 234, 241, 270, 275, 321, 334, 348, 368, 371, 390, 422, 476, 502, 533, 625, 639, 711, 715, 789, 813, 854, 885, 896, 934, 946, 956, 960, 962, 984, 1011, 1032, 1051, 1054, 1115, 1138, 1188, 1200, 1239, 1246, 1256, 1258, 1312, 1326, 1355, 1399, 1399, 1401, 1421, 1429, 1479, 1487, 1490, 1494, 1507, 1512, 1522, 1529, 1534, 1629, 1659, 1680, 3028, 3029, 3034, 3038, 3092, 3103, 3104, 3110, 3111, 3116, 3118, 3180, 3198, 3215, 3222, 3530, 3618
Zero-point energy: 165.3 kcal/mol
Entropy at 298.15 K (vibrations below 60 cm^-1 counted as 60): 474.4 J/(mol K)
Rotational constants (GHz): 1.663, 0.399, 0.348

CS(=O)(=O)/C=C\OCO, C4H8O4S:

17
CS(=O)(=O)/C=C\OCO
C 1.751 -0.371 1.436
S 0.915 -1.355 0.238
O 1.188 -2.734 0.508
O 1.231 -0.813 -1.058
C -0.794 -1.110 0.560
C -1.389 0.059 0.323
O -0.664 1.161 0.017
C -0.994 1.731 -1.253
O -0.858 0.806 -2.266
H 2.813 -0.500 1.239
H 1.499 -0.737 2.427
H 1.454 0.665 1.300
H -1.333 -1.985 0.885
H -2.465 0.187 0.389
H -2.032 2.065 -1.257
H -0.313 2.576 -1.338
H -0.009 0.355 -2.149

Vibrational wavenumbers, cm⁻¹: 74, 106, 129, 168, 209, 221, 289, 313, 344, 396, 480, 510, 547, 618, 640, 753, 771, 836, 946, 972, 984, 991, 1068, 1120, 1146, 1171, 1228, 1297, 1350, 1362, 1380, 1413, 1458, 1465, 1469, 1539, 1673, 3052, 3062, 3114, 3143, 3167, 3183, 3237, 3698
Zero-point energy: 81.6 kcal/mol
Entropy at 298.15 K (vibrations below 60 cm^-1 counted as 60): 402.8 J/(mol K)
Rotational constants (GHz): 2.712, 0.976, 0.925

NC(=O)c1ncccc1C=O, C7H6N2O2:

17
NC(=O)c1ncccc1C=O
N -2.598 -1.114 -0.480
C -1.921 0.006 -0.156
O -2.453 1.075 0.090
C -0.423 -0.174 -0.121
N 0.025 -1.316 -0.660
C 1.338 -1.515 -0.724
C 2.271 -0.592 -0.264
C 1.806 0.576 0.312
C 0.432 0.804 0.401
C -0.005 2.059 1.091
O 0.777 2.968 1.270
H -2.083 -1.919 -0.787
H -3.590 -1.045 -0.608
H 1.657 -2.450 -1.165
H 3.328 -0.797 -0.346
H 2.476 1.327 0.706
H -1.037 2.106 1.442

Vibrational wavenumbers, cm⁻¹: 48, 63, 116, 204, 256, 281, 356, 374, 391, 447, 474, 548, 618, 637, 646, 714, 776, 819, 831, 860, 982, 1006, 1028, 1080, 1092, 1123, 1167, 1215, 1278, 1296, 1381, 1416, 1478, 1484, 1595, 1620, 1629, 1738, 1759, 3088, 3183, 3205, 3218, 3593, 3739
Zero-point energy: 78.4 kcal/mol
Entropy at 298.15 K (vibrations below 60 cm^-1 counted as 60): 403.9 J/(mol K)
Rotational constants (GHz): 1.437, 1.192, 0.655

CCCO[SiH2]C(F)F, C4H10F2OSi:

18
CCCO[SiH2]C(F)F
C 1.585 -0.713 -1.869
C 0.075 -0.883 -1.923
C -0.631 -0.136 -0.814
O -0.219 -0.672 0.446
Si -0.841 -0.191 1.869
C -0.178 1.538 2.326
F -0.529 2.441 1.350
F -0.767 1.959 3.491
H 2.071 -1.261 -2.674
H 1.978 -1.079 -0.923
H 1.859 0.339 -1.965
H -0.190 -1.939 -1.855
H -0.315 -0.514 -2.874
H -0.383 0.927 -0.855
H -1.715 -0.238 -0.911
H -2.309 -0.064 1.820
H -0.391 -1.138 2.898
H 0.901 1.624 2.462

Vibrational wavenumbers, cm⁻¹: 10, 42, 66, 119, 152, 179, 222, 275, 283, 330, 461, 508, 601, 716, 745, 792, 841, 894, 907, 929, 955, 1038, 1054, 1116, 1128, 1144, 1180, 1292, 1316, 1356, 1365, 1386, 1417, 1432, 1486, 1504, 1517, 1524, 2261, 2296, 3020, 3041, 3041, 3065, 3067, 3087, 3116, 3132
Zero-point energy: 87.8 kcal/mol
Entropy at 298.15 K (vibrations below 60 cm^-1 counted as 60): 425.8 J/(mol K)
Rotational constants (GHz): 3.380, 0.757, 0.692

CC(=O)/C=C/[C@@H]1C[C@@H]1C#N, C8H9NO:

19
CC(=O)/C=C/[C@@H]1C[C@@H]1C#N
C 1.694 1.850 -1.653
C 0.593 0.931 -2.115
O 0.131 1.006 -3.237
C 0.055 -0.084 -1.178
C 0.534 -0.306 0.050
C -0.009 -1.310 0.991
C -1.430 -1.755 0.926
C -0.990 -0.868 2.069
C -1.419 0.505 2.083
N -1.747 1.615 2.086
H 1.356 2.447 -0.807
H 1.972 2.502 -2.474
H 2.563 1.277 -1.329
H -0.771 -0.661 -1.573
H 1.374 0.276 0.412
H 0.710 -2.036 1.347
H -1.661 -2.780 1.169
H -2.068 -1.296 0.187
H -0.887 -1.314 3.046

Vibrational wavenumbers, cm⁻¹: 33, 56, 122, 145, 154, 172, 205, 262, 347, 452, 491, 529, 545, 586, 638, 777, 815, 827, 850, 890, 946, 1006, 1008, 1049, 1054, 1085, 1099, 1127, 1149, 1219, 1277, 1293, 1332, 1382, 1400, 1418, 1479, 1489, 1498, 1696, 1741, 2293, 3048, 3120, 3160, 3162, 3167, 3168, 3182, 3200, 3257
Zero-point energy: 94.9 kcal/mol
Entropy at 298.15 K (vibrations below 60 cm^-1 counted as 60): 421.2 J/(mol K)
Rotational constants (GHz): 2.282, 0.734, 0.652